# Conformers of O=C(/C=C(/O)[SiH3])Cc1ccncc1, computed (gas phase, atoms numbered as in the SMILES, hydrogens last, ±0.004 eV)

conformer,shape,relative energy (eV)
1,O1-C2-C3-C4 0°; C3-C4-O5-H15 180°; O1-C2-C7-C8 111°; C2-C7-C8-C9 -63°,0.000
2,O1-C2-C3-C4 -1°; C3-C4-O5-H15 -180°; O1-C2-C7-C8 -101°; C2-C7-C8-C9 -105°,0.001
3,O1-C2-C3-C4 0°; C3-C4-O5-H15 180°; O1-C2-C7-C8 9°; C2-C7-C8-C9 -92°,0.030
4,O1-C2-C3-C4 -1°; C3-C4-O5-H15 -1°; O1-C2-C7-C8 -116°; C2-C7-C8-C9 -117°,0.091
5,O1-C2-C3-C4 0°; C3-C4-O5-H15 -1°; O1-C2-C7-C8 -115°; C2-C7-C8-C9 -121°,0.092